Calculated enthalpies of isomers of C12H17NO2 (gas phase, 298.15 K, ±3 kJ/mol)

isomer	enthalpy above the lowest of these (kJ/mol)
CN(Cc1ccco1)C(=O)CC1CCC1	184
CO[C@](O)(Cc1ccncc1)C1CCC1	163
C=C(C)C[C@H](O)[C@@H](O)c1ccc(N)cc1	95
COCCN(C=O)Cc1ccc(C)cc1	91
NCCC(=O)C[C@H](O)Cc1ccccc1	58
CN(CCO)C(=O)CCc1ccccc1	43
CC(=O)Nc1cccc(CO)c1C(C)C	26
CC(C)CC(=O)OCc1ccc(N)cc1	0